One bond to hydrogen stretched or pressed: calculated positions (Å) and forces (kcal/mol/Å, ±0.2); atoms in the order of the SMILES, hydrogens last

| molecule | bond | relaxed length (Å) | length (Å) | force on H, away from its neighbour (kcal/mol/Å) | energy above the relaxed shape (kcal/mol) |
| --- | --- | --- | --- | --- | --- |
| C[S@](=O)[C@@H]1C[C@H]1/C=C/CN | C1–H13 | 1.086 | 1.304 | -93.3 | 12.3 |
| NC/C=C/C=C/C=C\C1CCC1 | N1–H13 | 1.012 | 1.113 | -73.4 | 4.1 |
| C=CCCCN | C1–H8 | 1.081 | 0.994 | 90.7 | 3.6 |
| O[C@H](Br)CCF | C4–H9 | 1.092 | 1.418 | -101.7 | 22.4 |

C[S@](=O)[C@@H]1C[C@H]1/C=C/CN

Positions:
C1 -0.263 1.545 2.911
S2 -0.354 -0.215 3.251
O3 1.040 -0.675 3.471
C4 -0.787 -0.703 1.588
C5 -0.283 -2.029 1.120
C6 0.312 -0.762 0.559
C7 0.011 -0.339 -0.818
C8 0.868 0.328 -1.593
C9 0.590 0.770 -2.998
N10 -0.686 0.268 -3.492
H11 -1.248 1.902 2.612
H12 0.467 1.705 2.120
H13 0.113 2.133 4.012
H14 -1.773 -0.376 1.283
H15 -0.936 -2.611 0.485
H16 0.342 -2.583 1.806
H17 1.299 -0.528 0.941
H18 -0.974 -0.577 -1.205
H19 1.850 0.578 -1.206
H20 1.445 0.480 -3.622
H21 0.553 1.862 -3.025
H22 -0.884 0.662 -4.401
H23 -0.637 -0.736 -3.615

Forces:
C1 22.3 35.4 69.5
S2 1.9 1.5 4.3
O3 -0.9 -0.4 -0.6
C4 -0.4 1.3 -0.2
C5 -0.1 -0.7 -0.4
C6 0.5 -0.1 -0.1
C7 0.1 0.1 -0.2
C8 0.2 0.2 -0.3
C9 -0.1 0.4 0.0
N10 -0.1 -0.4 -0.1
H11 1.0 2.1 3.3
H12 2.2 2.3 3.0
H13 -26.7 -42.0 -78.9
H14 0.2 -0.1 0.1
H15 0.2 0.4 0.5
H16 0.0 0.2 0.0
H17 -0.1 0.0 -0.1
H18 -0.3 -0.2 -0.1
H19 0.1 0.0 0.2
H20 0.0 0.0 0.1
H21 0.1 -0.3 0.1
H22 0.0 0.0 -0.1
H23 0.0 0.2 0.0

NC/C=C/C=C/C=C\C1CCC1

Positions:
N1 3.243 -3.116 4.043
C2 3.524 -2.074 3.052
C3 2.445 -1.046 2.906
C4 1.746 -0.841 1.778
C5 0.683 0.131 1.648
C6 -0.004 0.341 0.507
C7 -1.070 1.315 0.398
C8 -1.788 1.591 -0.707
C9 -1.648 0.973 -2.050
C10 -1.481 1.909 -3.276
C11 -2.362 0.936 -4.086
C12 -2.917 0.413 -2.744
H13 2.241 -3.558 3.843
H14 3.193 -2.708 4.968
H15 3.695 -2.556 2.088
H16 4.462 -1.598 3.338
H17 2.206 -0.457 3.788
H18 1.984 -1.433 0.898
H19 0.435 0.716 2.529
H20 0.254 -0.246 -0.366
H21 -1.298 1.866 1.304
H22 -2.560 2.350 -0.628
H23 -0.864 0.217 -2.067
H24 -1.997 2.854 -3.102
H25 -0.469 2.114 -3.621
H26 -3.065 1.357 -4.801
H27 -1.758 0.178 -4.583
H28 -3.797 0.980 -2.435
H29 -3.123 -0.650 -2.640

Forces:
N1 -59.0 -30.8 -14.0
C2 -3.3 -0.8 -1.7
C3 -0.3 0.9 0.0
C4 0.7 -0.5 0.2
C5 -0.1 -0.1 -0.3
C6 -0.2 0.3 0.1
C7 -0.1 0.2 0.0
C8 0.0 -0.4 -0.4
C9 -0.1 0.7 0.5
C10 0.9 0.4 0.2
C11 -0.9 0.5 -0.5
C12 -0.3 -0.1 0.1
H13 64.8 31.6 14.1
H14 -3.2 -0.4 0.3
H15 0.0 0.2 0.4
H16 0.6 -0.2 1.0
H17 0.2 -0.4 -0.3
H18 -0.1 0.3 0.2
H19 0.0 0.0 0.1
H20 0.1 -0.1 0.1
H21 0.1 -0.2 -0.2
H22 0.0 0.1 0.0
H23 0.2 -0.4 0.0
H24 0.0 -0.3 -0.1
H25 -0.5 -0.1 0.0
H26 0.3 -0.3 0.4
H27 0.1 -0.1 0.0
H28 0.3 -0.1 -0.2
H29 0.0 0.0 0.0

C=CCCCN

Positions:
C1 0.574 -1.139 -1.961
C2 0.068 -1.409 -0.758
C3 -1.048 -0.648 -0.114
C4 -0.647 -0.037 1.232
C5 0.539 0.909 1.135
N6 0.244 2.015 0.223
H7 0.181 -0.331 -2.565
H8 1.319 -1.674 -2.344
H9 0.488 -2.229 -0.184
H10 -1.895 -1.317 0.049
H11 -1.394 0.137 -0.789
H12 -0.401 -0.838 1.933
H13 -1.500 0.507 1.641
H14 1.431 0.343 0.843
H15 0.734 1.333 2.120
H16 0.292 1.692 -0.735
H17 0.950 2.734 0.310

Forces:
C1 -65.3 47.4 33.4
C2 -1.7 1.8 -0.5
C3 0.5 0.2 0.4
C4 -0.8 0.1 0.1
C5 0.3 0.0 -0.2
N6 0.4 0.4 0.0
H7 -1.2 0.3 1.1
H8 68.0 -48.9 -34.9
H9 0.3 -0.4 0.3
H10 -0.4 -0.1 0.1
H11 0.1 -0.1 0.1
H12 0.1 -0.1 0.1
H13 0.2 -0.2 -0.1
H14 -0.1 0.1 0.1
H15 0.0 0.1 0.0
H16 -0.2 -0.1 0.1
H17 -0.2 -0.4 0.0

O[C@H](Br)CCF

Positions:
O1 -1.242 1.445 0.273
C2 -0.717 0.354 0.914
Br3 0.772 0.882 2.140
C4 -0.228 -0.749 -0.010
C5 0.946 -0.378 -0.881
F6 0.617 0.735 -1.667
H7 -0.676 1.662 -0.477
H8 -1.465 -0.014 1.607
H9 -1.327 -1.114 -0.829
H10 0.053 -1.615 0.588
H11 1.815 -0.103 -0.288
H12 1.199 -1.188 -1.561

Forces:
O1 1.1 1.5 0.8
C2 -7.9 -3.0 -6.7
Br3 0.7 -1.1 -0.6
C4 -61.5 -19.6 -46.0
C5 -7.4 -1.4 -6.0
F6 1.3 -0.4 0.5
H7 -0.5 -0.6 0.3
H8 0.7 0.2 -0.1
H9 78.6 26.2 58.9
H10 -4.6 -2.4 -3.0
H11 -0.8 0.1 1.4
H12 0.2 0.3 0.5